**Reaction enthalpies from bond strengths, computed (isolated molecules, 298.15 K, bond dissociation enthalpies in kJ/mol, machine-learned potential, ±2 kJ/mol)**

CC(CCCO)C(F)(F)F + S (hydrogen sulfide) -> OCCS + CC(C)C(F)(F)F: ΔH 5.6 kJ/mol
  broken: C-C in CC(CCCO)C(F)(F)F 375.8, S-H in S (hydrogen sulfide) 380.5
  formed: C-S in OCCS 320.0, C-H in CC(C)C(F)(F)F 430.7

CC(CCCO)C1CC1 + OO (hydrogen peroxide) -> OCCCO + CC(O)C1CC1: ΔH -228.0 kJ/mol
  broken: C-C in CC(CCCO)C1CC1 359.2, O-O in OO (hydrogen peroxide) 209.5
  formed: C-O in OCCCO 401.1, C-O in CC(O)C1CC1 395.6

CC(CCCO)Cc1ccccc1 + O (water) -> OCCCO + CCCc1ccccc1: ΔH 49.5 kJ/mol
  broken: C-C in CC(CCCO)Cc1ccccc1 368.7, O-H in O (water) 496.4
  formed: C-O in OCCCO 401.1, C-H in CCCc1ccccc1 414.5

CC(CCCO)S(C)(=O)=O + BrBr (bromine) -> CC(CCBr)S(C)(=O)=O + OCBr: ΔH -26.5 kJ/mol
  broken: C-C in CC(CCCO)S(C)(=O)=O 368.4, Br-Br in BrBr (bromine) 192.5
  formed: C-Br in CC(CCBr)S(C)(=O)=O 299.9, C-Br in OCBr 287.5

CC(CCCc1ccccc1)C(=O)O + ClCl (chlorine) -> CC(Cl)(CCCc1ccccc1)C(=O)O + Cl (hydrogen chloride): ΔH -117.9 kJ/mol
  broken: C-H in CC(CCCc1ccccc1)C(=O)O 378.2, Cl-Cl in ClCl (chlorine) 242.0
  formed: C-Cl in CC(Cl)(CCCc1ccccc1)C(=O)O 307.0, H-Cl in Cl (hydrogen chloride) 431.1